Computed proton affinities (gas phase, 298.15 K, from a machine-learned potential, ±2 kJ/mol):

**COCC(=O)N(C)CC#N**

| ion formed | atom | proton affinity (kJ/mol) |
| --- | --- | --- |
| COCC(=[OH+])N(C)CC#N | O | 890.3 |

**CSc1nc(CO)cs1**

| ion formed | atom | proton affinity (kJ/mol) |
| --- | --- | --- |
| CSc1[nH+]c(CO)cs1 | N | 941.0 |
| C[SH+]c1nc(CO)cs1 | S | 810.5 |

**CCc1nc(C)co1**

| ion formed | atom | proton affinity (kJ/mol) |
| --- | --- | --- |
| CCc1[nH+]c(C)co1 | N | 930.4 |

**N#Cc1cccc(NCO)c1**

| ion formed | atom | proton affinity (kJ/mol) |
| --- | --- | --- |
| N#Cc1cccc([NH2+]CO)c1 | N | 860.4 |
| [NH+]#Cc1cccc(NCO)c1 | N | 836.0 |